**Heats of reaction (computed, isolated molecules, 298.15 K, from a machine-learned potential, ±3 kJ/mol)**

| reaction | type | reaction enthalpy (kJ/mol) |
| --- | --- | --- |
| CC(C)(C#N)CC#N + water (O) → CC(C)(CC#N)C(N)=O | addition of water to the C≡N bond | -77.2 |
| CC(C)(C#N)CC#N + water (O) → CC(C)(C#N)CC(N)=O | addition of water to the C≡N bond | -77.3 |
| CC(C)(C#N)CC#N + chlorine (ClCl) → CC(C#N)(CCl)CC#N + hydrogen chloride (Cl) | chlorination of a saturated carbon | -108.5 |
| CC(C)(C#N)CC#N + methane (C) → acetonitrile (CC#N) + CC(C)(C)C#N | exchange of groups with methane | -0.6 |
| NC(=O)c1oc(Br)cc1Cc1ccccc1 + nitric acid (O[N+](=O)[O-]) → NC(=O)c1oc(Br)cc1Cc1ccccc1[N+](=O)[O-] + water (O) | nitration of the aromatic ring with nitric acid | -123.4 |
| NC(=O)c1oc(Br)cc1Cc1ccccc1 + chlorine (ClCl) → NC(=O)c1oc(Br)c(Cl)c1Cc1ccccc1 + hydrogen chloride (Cl) | chlorination of the aromatic ring | -110.4 |
| NC(=O)c1oc(Br)cc1Cc1ccccc1 + chlorine (ClCl) → NC(=O)c1oc(Br)cc1C(Cl)c1ccccc1 + hydrogen chloride (Cl) | chlorination of a saturated carbon | -116.9 |
| NC(=O)c1oc(Br)cc1Cc1ccccc1 + nitric acid (O[N+](=O)[O-]) → NC(=O)c1oc(Br)cc1Cc1cccc([N+](=O)[O-])c1 + water (O) | nitration of the aromatic ring with nitric acid | -130.9 |
| COP(=O)(OC)OC=COC(C)=O + bromine (BrBr) → COP(=O)(OC)OC(Br)C(Br)OC(C)=O | addition of bromine to the C=C bond | -118.1 |
| COP(=O)(OC)OC=COC(C)=O + water (O) → COP(=O)(OC)OCC(O)OC(C)=O | addition of water to the C=C bond | -85.3 |
| COP(=O)(OC)OC=COC(C)=O + hydrogen ([H][H]) → COP(=O)(OC)OCCOC(C)=O | hydrogenation of the C=C bond | -139.0 |
| COP(=O)(OC)OC=COC(C)=O + 1,3-butadiene (C=CC=C) → COP(=O)(OC)OC1CC=CCC1OC(C)=O | Diels-Alder reaction with 1,3-butadiene | -194.9 |
| (2-furyl)oxirane (c1coc(C2CO2)c1) + water (O) → OCC(O)c1ccco1 | opening of the epoxide with water | -96.6 |
| (2-furyl)oxirane (c1coc(C2CO2)c1) + nitric acid (O[N+](=O)[O-]) → O=[N+]([O-])c1coc(C2CO2)c1 + water (O) | nitration of the aromatic ring with nitric acid | -112.6 |
| (2-furyl)oxirane (c1coc(C2CO2)c1) + chlorine (ClCl) → Clc1coc(C2CO2)c1 + hydrogen chloride (Cl) | chlorination of the aromatic ring | -108.6 |
| (2-furyl)oxirane (c1coc(C2CO2)c1) + nitric acid (O[N+](=O)[O-]) → O=[N+]([O-])c1ccc(C2CO2)o1 + water (O) | nitration of the aromatic ring with nitric acid | -106.9 |
| C=CC(COC)OCC=CC(=O)OC + water (O) → COCC(OCC=CC(=O)OC)C(C)O | addition of water to the C=C bond | -59.5 |
| C=CC(COC)OCC=CC(=O)OC + hydrogen bromide (Br) → COCC(OCC=CC(=O)OC)C(C)Br | addition of hydrogen bromide to the C=C bond | -81.0 |
| C=CC(COC)OCC=CC(=O)OC + methane (C) → C=CCOCC=CC(=O)OC + CCOC | exchange of groups with methane | 16.8 |
| C=CC(COC)OCC=CC(=O)OC + hydrogen bromide (Br) → COCC(CCBr)OCC=CC(=O)OC | addition of hydrogen bromide to the C=C bond | -70.6 |
| C=C(C)c1ccc(-c2ccco2)cc1 + nitric acid (O[N+](=O)[O-]) → C=C(C)c1ccc(-c2ccco2)cc1[N+](=O)[O-] + water (O) | nitration of the aromatic ring with nitric acid | -110.3 |
| C=C(C)c1ccc(-c2ccco2)cc1 + hydrogen ([H][H]) → CC(C)c1ccc(-c2ccco2)cc1 | hydrogenation of the C=C bond | -112.6 |
| C=C(C)c1ccc(-c2ccco2)cc1 + hydrogen chloride (Cl) → CC(CCl)c1ccc(-c2ccco2)cc1 | addition of hydrogen chloride to the C=C bond | -48.6 |
| C=C(C)c1ccc(-c2ccco2)cc1 + methane (C) → C=Cc1ccc(-c2ccco2)cc1 + ethane (CC) | exchange of groups with methane | 20.3 |